## Tautomers, computed (isolated molecules, 298.15 K, ±1.7 kJ/mol)

tautomer A,tautomer B,ΔH (A to B) (kJ/mol),ΔG (A to B) (kJ/mol)
N#CC1=C(O)OC(Cl)C1,N#CC1CC(Cl)OC1=O,-61.8,-61.1